# Conformers, computed (gas phase, atoms numbered as in the SMILES, hydrogens last, ±0.4 kJ/mol)

## CC(C)(C)c1c[nH]c(C(=O)CNO)n1

| conformer | shape | relative energy (kJ/mol) |
| --- | --- | --- |
| 1 | C1-C2-C5-C6 1°; N7-C8-C9-O10 -5°; C8-C9-C11-N12 -30°; C9-C11-N12-O13 91°; C11-N12-O13-H29 -89°; hydrogen bond O13-H···N14 1.86 Å | 0.0 |
| 2 | C1-C2-C5-C6 0°; N7-C8-C9-O10 0°; C8-C9-C11-N12 -160°; C9-C11-N12-O13 67°; C11-N12-O13-H29 123° | 1.7 |
| 3 | C1-C2-C5-C6 -120°; N7-C8-C9-O10 -1°; C8-C9-C11-N12 -180°; C9-C11-N12-O13 61°; C11-N12-O13-H29 -64°; hydrogen bond O13-H···O10 2.10 Å | 5.0 |
| 4 | C1-C2-C5-C6 2°; N7-C8-C9-O10 -1°; C8-C9-C11-N12 162°; C9-C11-N12-O13 155°; C11-N12-O13-H29 125° | 5.3 |
| 5 | C1-C2-C5-C6 -123°; N7-C8-C9-O10 -2°; C8-C9-C11-N12 -53°; C9-C11-N12-O13 176°; C11-N12-O13-H29 124°; hydrogen bond N12-H···N14 2.22 Å | 6.2 |

## CC(C)(C)c1c[nH]c(NNC(=O)c2cnccn2)c1

| conformer | shape | relative energy (kJ/mol) |
| --- | --- | --- |
| 1 | C1-C2-C5-C6 -2°; N7-C8-N9-N10 66°; C8-N9-N10-C11 -79°; N9-N10-C11-O12 4°; N10-C11-C13-C14 180°; hydrogen bond N7-H···O12 2.12 Å | 0.0 |
| 2 | C1-C2-C5-C6 123°; N7-C8-N9-N10 -106°; C8-N9-N10-C11 -86°; N9-N10-C11-O12 3°; N10-C11-C13-C14 -178° | 10.4 |
| 3 | C1-C2-C5-C6 1°; N7-C8-N9-N10 -78°; C8-N9-N10-C11 83°; N9-N10-C11-O12 6°; N10-C11-C13-C14 -174°; hydrogen bond N7-H···O12 2.28 Å | 14.0 |

## CC(C)(C)c1c[nH]c(O[C@H]2CC[C@@H](Br)CN2CN)n1

| conformer | shape | relative energy (kJ/mol) |
| --- | --- | --- |
| 1 | C1-C2-C5-C6 -119°; N7-C8-O9-C10 -173°; C8-O9-C10-C11 141°; C15-N16-C17-N18 59°; N16-C17-N18-H41 67°; O9 on C10 axial; Br14 on C13 equatorial; C17 on N16 equatorial | 0.0 |
| 2 | C1-C2-C5-C6 0°; N7-C8-O9-C10 -173°; C8-O9-C10-C11 79°; C15-N16-C17-N18 54°; N16-C17-N18-H41 -169°; O9 on C10 axial; Br14 on C13 equatorial; C17 on N16 equatorial | 5.8 |
| 3 | C1-C2-C5-C6 -127°; N7-C8-O9-C10 176°; C8-O9-C10-C11 136°; C15-N16-C17-N18 -63°; N16-C17-N18-H41 60°; O9 on C10 equatorial; Br14 on C13 axial; C17 on N16 equatorial; hydrogen bond N18-H···N19 2.24 Å | 14.9 |
| 4 | C1-C2-C5-C6 2°; N7-C8-O9-C10 147°; C8-O9-C10-C11 -54°; C15-N16-C17-N18 62°; N16-C17-N18-H41 55°; O9 on C10 axial; Br14 on C13 equatorial; C17 on N16 equatorial | 20.0 |
| 5 | C1-C2-C5-C6 -119°; N7-C8-O9-C10 -37°; C8-O9-C10-C11 -55°; C15-N16-C17-N18 -71°; N16-C17-N18-H41 -68°; O9 on C10 equatorial; Br14 on C13 axial; C17 on N16 equatorial; hydrogen bond N7-H···N16 2.20 Å | 23.5 |

## CC(C)(C)c1cc(B(O)O)cnc1/N=N/c1cnncn1

| conformer | shape | relative energy (kJ/mol) |
| --- | --- | --- |
| 1 | C1-C2-C5-C6 -2°; C6-C7-B8-O9 1°; C7-B8-O9-H32 180°; C7-B8-O10-H33 0°; N12-C13-N14-N15 42° | 0.0 |
| 2 | C1-C2-C5-C6 -3°; C6-C7-B8-O9 0°; C7-B8-O9-H32 180°; C7-B8-O10-H33 180°; N12-C13-N14-N15 37° | 6.5 |
| 3 | C1-C2-C5-C6 -117°; C6-C7-B8-O9 179°; C7-B8-O9-H32 180°; C7-B8-O10-H33 -180°; N12-C13-N14-N15 -40° | 7.2 |
| 4 | C1-C2-C5-C6 121°; C6-C7-B8-O9 179°; C7-B8-O9-H32 180°; C7-B8-O10-H33 180°; N12-C13-N14-N15 -38° | 8.9 |

## CC(C)(C)c1cc(B(O)O)cnc1/N=N\c1cnncn1

| conformer | shape | relative energy (kJ/mol) |
| --- | --- | --- |
| 1 | C1-C2-C5-C6 4°; C6-C7-B8-O9 179°; C7-B8-O9-H32 180°; C7-B8-O10-H33 -180°; N12-C13-N14-N15 -46° | 0.0 |
| 2 | C1-C2-C5-C6 4°; C6-C7-B8-O9 179°; C7-B8-O9-H32 0°; C7-B8-O10-H33 -180°; N12-C13-N14-N15 -41° | 2.6 |
| 3 | C1-C2-C5-C6 -116°; C6-C7-B8-O9 -1°; C7-B8-O9-H32 0°; C7-B8-O10-H33 -180°; N12-C13-N14-N15 -40° | 5.6 |
| 4 | C1-C2-C5-C6 -123°; C6-C7-B8-O9 153°; C7-B8-O9-H32 -5°; C7-B8-O10-H33 -5°; N12-C13-N14-N15 47° | 8.1 |

## CC(C)(C)c1cc(Br)ncc1OCO

| conformer | shape | relative energy (kJ/mol) |
| --- | --- | --- |
| 1 | C1-C2-C5-C6 119°; C10-C11-O12-C13 -17°; C11-O12-C13-O14 76°; O12-C13-O14-H28 66° | 0.0 |
| 2 | C1-C2-C5-C6 -120°; C10-C11-O12-C13 -11°; C11-O12-C13-O14 -71°; O12-C13-O14-H28 75° | 5.8 |
| 3 | C1-C2-C5-C6 -119°; C10-C11-O12-C13 2°; C11-O12-C13-O14 -180°; O12-C13-O14-H28 -68° | 7.4 |
| 4 | C1-C2-C5-C6 -1°; C10-C11-O12-C13 72°; C11-O12-C13-O14 -76°; O12-C13-O14-H28 87° | 11.2 |